## Geometry, calculated (isolated molecules, Å, at the energy minimum)

### CO[C@@H]1C[C@H]1C(F)F, C5H8F2O

16
CO[C@@H]1C[C@H]1C(F)F
H 0.545 -1.477 1.883
H -1.852 -0.337 -2.746
F 2.245 0.303 1.203
H -0.956 1.000 0.770
C -0.067 0.388 0.826
C -0.974 -0.147 -2.137
H 0.957 -1.037 -0.538
H -0.076 -0.403 -2.706
H 1.124 1.653 2.130
C -0.011 -0.772 -0.128
C -0.256 -1.031 1.314
C 1.170 1.139 1.171
F 1.430 2.078 0.218
H -0.931 0.912 -1.871
O -1.088 -0.956 -0.981
H -1.259 -1.315 1.590

Rotational constants (GHz): 3.279, 1.388, 1.125

### COCNC(=O)[C@@H](CS(C)(=O)=O)C(=O)O, C7H13NO6S

28
COCNC(=O)[C@@H](CS(C)(=O)=O)C(=O)O
H -1.051 -1.089 0.440
C -2.915 -0.067 0.247
H 3.848 -1.679 0.175
N -1.481 -0.170 0.428
C 0.803 0.573 0.683
H 3.080 -3.052 1.031
O 1.854 -2.523 -1.543
O 2.923 1.515 1.126
S 1.560 -1.915 -0.283
H 0.656 -0.121 -1.401
O -1.099 2.060 0.538
C 2.986 -2.006 0.748
H 2.309 0.219 -0.857
O 0.425 -2.376 0.484
O 1.224 2.945 1.141
H 0.257 2.879 0.937
H -3.379 1.739 -1.569
H -3.388 -0.848 0.834
H -3.375 0.563 -2.908
H 0.887 -0.085 1.552
H 2.848 -1.379 1.625
C -0.682 0.901 0.542
C 1.746 1.744 1.002
C -2.964 0.796 -1.932
O -3.314 -0.275 -1.074
H -3.217 0.918 0.605
C 1.339 -0.171 -0.553
H -1.880 0.902 -2.017

Rotational constants (GHz): 0.620, 0.428, 0.286